Distorted molecules, calculated positions (Å) and forces (eV/Å, ±0.009). Atoms in the order of the SMILES, hydrogens last

CC[C@H]1O[C@@H]1Cc1ccccc1

Energy above the relaxed shape: 1.98 eV

26
positions, forces
C -0.74 0.22 2.83 0.88 -0.68 -0.10
C -2.09 0.40 2.12 0.63 0.04 1.82
C -2.12 -0.22 0.80 1.25 -1.94 -2.41
O -3.07 0.17 -0.16 0.32 0.79 -0.08
C -1.62 0.46 -0.44 -3.98 -1.60 3.13
C -1.12 -0.20 -1.56 3.09 -3.53 -3.54
C 0.44 -0.23 -1.43 -1.18 3.98 -2.48
C 1.24 0.87 -1.92 -0.55 -0.33 -0.37
C 2.68 0.90 -1.73 -6.46 5.04 -3.74
C 3.19 0.00 -1.02 4.75 -8.24 4.45
C 2.51 -1.20 -0.57 -2.40 2.11 -1.22
C 1.06 -1.23 -0.84 4.49 -3.52 3.20
H -0.56 -0.91 2.95 0.09 1.70 -0.01
H -0.70 0.73 3.84 -0.25 -0.72 -1.04
H 0.09 0.68 2.21 -0.75 -0.73 0.63
H -2.22 1.46 2.02 -0.62 0.69 -0.07
H -2.84 -0.04 2.77 -0.22 0.33 -0.23
H -1.96 -1.33 0.73 -0.09 0.89 0.58
H -1.44 1.45 -0.38 0.62 2.89 0.36
H -1.36 0.26 -2.52 -0.13 0.42 0.23
H -1.43 -1.28 -1.74 0.10 1.41 0.87
H 0.71 1.65 -2.53 0.79 -0.81 0.83
H 3.16 1.76 -2.14 0.67 0.31 -0.15
H 4.28 -0.10 -0.89 -0.55 0.57 0.12
H 3.01 -2.02 -0.04 -0.21 0.52 -0.32
H 0.58 -2.11 -0.40 -0.31 0.38 -0.46

Bond to hydrogen, length, relaxed length, force on H away from its neighbour:
C1–H13 1.15 1.09 -1.66
C1–H14 1.13 1.09 -1.26
C1–H15 1.13 1.09 -1.19
C2–H16 1.07 1.09 0.76
C2–H17 1.09 1.08 -0.12
C3–H18 1.12 1.09 -0.93
C5–H19 1.01 1.09 2.97
C6–H20 1.09 1.09 0.00
C6–H21 1.14 1.09 -1.50
C8–H22 1.12 1.07 -1.39
C9–H23 1.07 1.08 0.61
C10–H24 1.10 1.08 -0.58
C11–H25 1.10 1.08 -0.64
C12–H26 1.09 1.08 -0.35

C/C(S)=C/c1ccc(Cl)cc1

Energy above the relaxed shape: 0.39 eV

20
positions, forces
C 2.58 2.20 0.43 0.00 0.02 -0.02
C 1.31 1.52 0.03 0.03 0.03 -0.01
S 0.29 2.42 -1.10 0.00 -0.02 0.01
C 0.98 0.31 0.50 -0.06 0.04 -0.01
C -0.21 -0.51 0.20 0.33 0.30 0.09
C -1.47 0.03 -0.08 -0.01 0.01 -0.01
C -2.55 -0.80 -0.35 -0.37 0.27 -0.08
C -2.38 -2.18 -0.34 -1.77 1.67 -0.42
Cl -3.73 -3.21 -0.67 0.26 -0.02 0.06
C -1.15 -2.63 -0.04 0.63 -6.90 0.10
C -0.07 -1.90 0.24 1.34 2.17 0.35
H 3.21 2.40 -0.44 -0.01 0.00 0.01
H 3.14 1.57 1.12 0.01 -0.01 0.01
H 2.38 3.15 0.92 0.00 -0.01 0.00
H 1.23 3.32 -1.42 0.01 0.01 0.00
H 1.70 -0.15 1.16 0.01 0.00 0.01
H -1.63 1.09 -0.06 0.00 -0.01 0.00
H -3.52 -0.38 -0.56 0.01 0.06 0.00
H -1.03 -3.81 -0.02 -0.28 2.53 -0.05
H 0.89 -2.33 0.47 -0.13 -0.14 -0.03

Bond to hydrogen, length, relaxed length, force on H away from its neighbour:
C1–H12 1.09 1.09 -0.01
C1–H13 1.09 1.09 0.02
C1–H14 1.09 1.09 -0.01
S3–H15 1.34 1.34 0.01
C4–H16 1.08 1.08 0.01
C6–H17 1.07 1.07 -0.01
C7–H18 1.08 1.08 0.01
C10–H19 1.19 1.08 -2.55
C11–H20 1.08 1.08 -0.07